Proton affinities, calculated (isolated molecules, 298.15 K, ±3 kJ/mol):

CCOC(=O)NCC(N)=O

| ion formed | atom | proton affinity (kJ/mol) |
| --- | --- | --- |
| CCOC(=[OH+])NCC(N)=O | O | 919.5 |
| CCOC(=O)NCC(N)=[OH+] | O | 918.8 |

C#Cc1cnc(C#Cc2ccc(F)cc2S(C)(=O)=O)c(F)n1

| ion formed | atom | proton affinity (kJ/mol) |
| --- | --- | --- |
| C#Cc1c[nH+]c(C#Cc2ccc(F)cc2S(C)(=O)=O)c(F)n1 | N | 919.1 |
| C#Cc1cnc(C#Cc2ccc(F)cc2S(C)(=O)=O)c(F)[nH+]1 | N | 857.0 |